Calculated bond dissociation enthalpy by substituent (isolated molecules, 298.15 K, from a machine-learned potential, ±0.02 eV)

substituent       molecule          product                    bond dissociation enthalpy (eV)
vinyl             C=CCSSCC=O        [CH2]C=C + O=CCS[S]        2.047
2-thienyl         O=CCSSCc1cccs1    O=CCS[S] + [CH2]c1cccs1    2.055
4-pyridyl         O=CCSSCc1ccncc1   O=CCS[S] + [CH2]c1ccncc1   2.207
trifluoromethoxy  O=CCSSCOC(F)(F)F  O=CCS[S] + [CH2]OC(F)(F)F  2.548
methyl            CCSSCC=O          [CH2]C + O=CCS[S]          2.613
H                 CSSCC=O           [CH3] + O=CCS[S]           2.622
fluoromethyl      O=CCSSCCF         O=CCS[S] + [CH2]CF         2.640
benzyl            O=CCSSCCc1ccccc1  O=CCS[S] + [CH2]Cc1ccccc1  2.705